## Computed tautomeric equilibria (isolated molecules, 298.15 K, ±0.03 eV)

{"tautomer_a": "CSc1cccc(S(=O)(=O)NC=C(O)O)c1", "tautomer_b": "CSc1cccc(S(=O)(=O)NCC(=O)O)c1", "delta_h_a_to_b_ev": -0.888, "delta_g_a_to_b_ev": -0.889, "b_at_equilibrium": ">99"}